Reaction energies, calculated (isolated molecules, 298.15 K, from a machine-learned potential, ±3 kJ/mol):

reaction,type,reaction enthalpy (kJ/mol)
C#CCNS(=O)(=O)CCC + chlorine (ClCl) = C#CCNS(=O)(=O)CC(C)Cl + hydrogen chloride (Cl),chlorination of a saturated carbon,-120.5
C#CCNS(=O)(=O)CCO + hydrogen ([H][H]) = C=CCNS(=O)(=O)CCO,hydrogenation of the C#C bond to C=C,-177.3
C#CCNS(=O)(=O)CCc1ccccc1 + chlorine (ClCl) = C#CCNS(=O)(=O)CCc1ccccc1Cl + hydrogen chloride (Cl),chlorination of the aromatic ring,-122.3
C#CCNS(=O)(=O)CF + methane (C) = propyne (C#CC) + CNS(=O)(=O)CF,exchange of groups with methane,4.6
C#CCNS(=O)(=O)CN(C)C + methane (C) = propyne (C#CC) + CNS(=O)(=O)CN(C)C,exchange of groups with methane,1.4
C#CCNS(=O)(=O)CNC(C)=O + water (O) = C#CCNS(=O)(=O)CN + acetic acid (CC(=O)O),hydrolysis of the C(=O)-N bond,20.2
C#CCNS(=O)(=O)COC + chlorine (ClCl) = C#CC(Cl)NS(=O)(=O)COC + hydrogen chloride (Cl),chlorination of a saturated carbon,-108.2
C#CCNS(=O)(=O)COC(C)=O + water (O) = C#CCNS(=O)(=O)CO + acetic acid (CC(=O)O),hydrolysis of the C(=O)-O bond,9.7
C#CCNS(=O)(=O)CS + chlorine (ClCl) = C#CC(Cl)NS(=O)(=O)CS + hydrogen chloride (Cl),chlorination of a saturated carbon,-110.2
C#CCNS(=O)(=O)CSC + chlorine (ClCl) = C#CCNS(=O)(=O)C(Cl)SC + hydrogen chloride (Cl),chlorination of a saturated carbon,-89.8
C#CCNS(=O)(=O)Cc1ccccc1 + hydrogen ([H][H]) = C=CCNS(=O)(=O)Cc1ccccc1,hydrogenation of the C#C bond to C=C,-179.0
C#CCNS(C)(=O)=O + hydrogen ([H][H]) = C=CCNS(C)(=O)=O,hydrogenation of the C#C bond to C=C,-175.0